Computed conformers of C=C[C@H](O/C=C\COC)C(=O)OC (isolated molecules, atoms numbered as in the SMILES, hydrogens last, machine-learned potential, ±0.004 eV):

conformer: shape | energy above the lowest (eV)
1: C1-C2-C3-O4 -2°; C2-C3-O4-C5 166°; C3-O4-C5-C6 132°; C5-C6-C7-O8 -124°; C6-C7-O8-C9 -179° | 0.000
2: C1-C2-C3-O4 -128°; C2-C3-O4-C5 70°; C3-O4-C5-C6 179°; C5-C6-C7-O8 -111°; C6-C7-O8-C9 71° | 0.053
3: C1-C2-C3-O4 -12°; C2-C3-O4-C5 -64°; C3-O4-C5-C6 155°; C5-C6-C7-O8 -97°; C6-C7-O8-C9 179° | 0.060
4: C1-C2-C3-O4 -130°; C2-C3-O4-C5 175°; C3-O4-C5-C6 175°; C5-C6-C7-O8 -144°; C6-C7-O8-C9 -179° | 0.070
5: C1-C2-C3-O4 -15°; C2-C3-O4-C5 -73°; C3-O4-C5-C6 -147°; C5-C6-C7-O8 132°; C6-C7-O8-C9 177° | 0.087